# Computed conformers of CN(C)CO/C=C\S(C)(=O)=O (isolated molecules, atoms numbered as in the SMILES, hydrogens last, ±0.1 kcal/mol)

conformer: shape | energy above the lowest (kcal/mol)
1: C1-N2-C4-O5 -66°; N2-C4-O5-C6 93°; C4-O5-C6-C7 -154°; C6-C7-S8-C9 -66° | 0.00
2: C1-N2-C4-O5 -170°; N2-C4-O5-C6 62°; C4-O5-C6-C7 -158°; C6-C7-S8-C9 -66° | 1.36
3: C1-N2-C4-O5 65°; N2-C4-O5-C6 160°; C4-O5-C6-C7 -172°; C6-C7-S8-C9 -64° | 1.53
4: C1-N2-C4-O5 65°; N2-C4-O5-C6 -179°; C4-O5-C6-C7 -166°; C6-C7-S8-C9 -64° | 1.59